Calculated reaction enthalpies from bond strengths (isolated molecules, 298.15 K, bond dissociation enthalpies in kJ/mol, from a machine-learned potential, ±2 kJ/mol):

C=CC=C(C=O)C1CC1 + O (water) -> OC1CC1 (hydroxycyclopropane) + C=CC=CC=O; broken C-C in C=CC=C(C=O)C1CC1 469, O-H in O (water) 496; formed C-O in OC1CC1 (hydroxycyclopropane) 430, C-H in C=CC=CC=O 474; ΔH 965 - 904 = 61 kJ/mol

C=CC=C(C=O)CC + ClCl (chlorine) -> C=CC=C(C=O)CCCl + Cl (hydrogen chloride); broken C-H in C=CC=C(C=O)CC 428, Cl-Cl in ClCl (chlorine) 242; formed C-Cl in C=CC=C(C=O)CCCl 361, H-Cl in Cl (hydrogen chloride) 431; ΔH 670 - 792 = -122 kJ/mol

C=CC=C(C=O)CC=C + S (hydrogen sulfide) -> C=CS + C=CC=C(C)C=O; broken C-C in C=CC=C(C=O)CC=C 352, S-H in S (hydrogen sulfide) 380; formed C-S in C=CS 361, C-H in C=CC=C(C)C=O 359; ΔH 732 - 720 = 12 kJ/mol